Bond dissociation enthalpy by substituent, computed (isolated molecules, 298.15 K, machine-learned potential, ±0.5 kcal/mol):

substituent: molecule, product, bond dissociation enthalpy (kcal/mol)
trimethylsilyl: C[Si](C)(C)CC(CO)B(O)O, C[Si](C)(C)C[C](CO)B(O)O + [H], 86.8
H: CC(CO)B(O)O, C[C](CO)B(O)O + [H], 91.0
amino: NCC(CO)B(O)O, NC[C](CO)B(O)O + [H], 92.4
hydroxy: OCC(CO)B(O)O, OC[C](CO)B(O)O + [H], 93.3
cyanomethyl: N#CCCC(CO)B(O)O, N#CCC[C](CO)B(O)O + [H], 95.4